Distorted molecules, computed positions (pm), relaxed positions (pm), forces (nN, ±0.014) and work on the way back, half of force times distance (zJ). Atoms in the order of the SMILES, hydrogens last

# N=C(O)Cc1cccs1

N1: at (-102.7, -156.3, -135.6); relaxed (-107.9, -157.4, -139.9); force (-7.117, 0.397, -3.622); work (26)
C2: at (8.0, -185.8, -99.4); relaxed (7.7, -182.8, -95.7); force (6.418, 0.482, 4.567); work (8)
O3: at (67.6, -300.8, -130.8); relaxed (70.6, -296.9, -131.5); force (0.541, -1.160, -0.732); work (-1)
C4: at (97.0, -104.1, -3.4); relaxed (95.3, -101.7, -3.4); force (-2.738, 2.148, -1.890); work (5)
C5: at (30.7, 27.5, 39.8); relaxed (31.6, 23.7, 46.4); force (-0.670, -2.937, 2.658); work (14)
C6: at (41.7, 153.1, -8.9); relaxed (41.2, 149.5, -6.4); force (0.518, 0.658, -0.864); work (-2)
C7: at (-34.2, 249.6, 69.9); relaxed (-36.1, 245.7, 64.4); force (0.660, 0.866, -3.233); work (7)
C8: at (-101.8, 191.3, 170.4); relaxed (-103.1, 190.8, 169.9); force (-2.285, 1.773, 3.206); work (0)
S9: at (-75.4, 26.1, 183.9); relaxed (-72.8, 22.9, 183.2); force (1.543, -1.435, -1.725); work (5)
H10: at (-135.9, -68.2, -102.5); relaxed (-141.0, -68.4, -103.9); force (-0.110, 0.812, 0.392); work (0)
H11: at (7.6, -347.4, -190.5); relaxed (9.8, -343.4, -190.2); force (0.059, 0.020, 0.110); work (0)
H12: at (180.7, -72.2, -60.7); relaxed (186.6, -77.3, -57.8); force (1.789, -0.245, -0.480); work (5)
H13: at (124.8, -168.3, 76.6); relaxed (125.4, -166.6, 78.9); force (0.650, -0.409, 1.186); work (1)
H14: at (103.9, 168.9, -100.9); relaxed (101.7, 172.0, -92.9); force (-1.222, 0.505, 1.767); work (9)
H15: at (-48.4, 353.4, 36.8); relaxed (-41.2, 350.2, 38.6); force (0.398, -0.823, 0.725); work (3)
H16: at (-169.7, 237.6, 248.2); relaxed (-168.1, 239.8, 240.4); force (1.566, -0.653, -2.064); work (9)

Sum of the work: 89 zJ. Energy above the relaxed shape: 90 zJ

# CC[C@@H]1CC[C@H](c2ccc(F)cc2)C1

C1: at (225.1, -174.2, 334.7); relaxed (226.6, -173.1, 332.2); force (3.259, 1.408, -1.388); work (5)
C2: at (157.4, -193.5, 206.7); relaxed (156.2, -190.1, 198.2); force (-2.207, 1.317, -7.112); work (34)
C3: at (138.4, -61.3, 120.7); relaxed (140.7, -59.6, 121.7); force (3.676, 2.287, 3.386); work (8)
C4: at (45.9, 52.1, 188.7); relaxed (49.9, 43.6, 188.7); force (-0.983, -7.641, -3.228); work (31)
C5: at (13.2, 141.4, 73.4); relaxed (14.5, 143.3, 77.2); force (0.006, 2.330, 2.180); work (6)
C6: at (33.9, 69.5, -55.8); relaxed (38.3, 68.3, -57.1); force (0.562, -1.524, -0.962); work (3)
C7: at (-78.0, 82.8, -155.2); relaxed (-76.4, 76.0, -154.2); force (0.722, -2.527, 2.478); work (10)
C8: at (-59.1, 115.6, -286.5); relaxed (-57.7, 122.3, -284.2); force (1.779, 2.694, -0.524); work (10)
C9: at (-163.4, 128.4, -374.1); relaxed (-163.1, 128.6, -375.0); force (0.943, 0.148, -3.119); work (2)
C10: at (-286.5, 85.1, -335.0); relaxed (-288.1, 87.4, -333.5); force (1.873, -0.150, 4.162); work (1)
F11: at (-384.5, 91.1, -415.5); relaxed (-390.9, 93.1, -420.1); force (-4.554, 0.254, -4.157); work (24)
C12: at (-312.1, 41.5, -206.0); relaxed (-311.4, 40.8, -205.3); force (5.467, 0.675, 1.284); work (2)
C13: at (-201.7, 39.8, -113.6); relaxed (-204.8, 35.5, -116.5); force (-4.416, -0.905, -1.250); work (11)
C14: at (73.8, -74.8, -11.1); relaxed (74.2, -75.1, -14.7); force (-0.416, 0.673, -1.663); work (3)
H15: at (237.2, -269.6, 376.2); relaxed (237.7, -268.7, 383.3); force (0.472, -1.753, 1.951); work (6)
H16: at (327.5, -130.8, 313.8); relaxed (326.1, -130.7, 318.5); force (-1.547, -0.721, 0.638); work (3)
H17: at (173.4, -106.5, 397.1); relaxed (170.7, -106.7, 398.0); force (-0.896, 0.836, 1.421); work (2)
H18: at (215.0, -261.1, 134.2); relaxed (211.7, -261.4, 136.6); force (-1.236, 0.824, 2.040); work (4)
H19: at (52.1, -227.9, 210.0); relaxed (56.9, -233.2, 213.7); force (0.953, -0.750, 0.840); work (6)
H20: at (245.9, -17.5, 108.9); relaxed (239.8, -14.9, 107.3); force (-2.599, -0.704, 0.117); work (7)
H21: at (-40.3, -11.6, 226.5); relaxed (-40.3, -7.6, 223.7); force (1.002, 1.855, -0.313); work (4)
H22: at (99.3, 93.3, 264.2); relaxed (95.3, 91.9, 275.2); force (1.810, 2.415, 3.975); work (17)
H23: at (-83.9, 182.8, 88.4); relaxed (-88.3, 178.6, 85.3); force (-1.530, 0.309, -0.512); work (4)
H24: at (78.0, 227.3, 83.6); relaxed (78.5, 231.3, 82.2); force (0.532, 0.556, -0.533); work (2)
H25: at (120.5, 107.5, -105.2); relaxed (125.7, 111.9, -105.9); force (1.293, 0.739, -0.387); work (5)
H26: at (36.6, 156.1, -318.0); relaxed (40.8, 154.4, -315.4); force (0.159, -0.554, 0.101); work (1)
H27: at (-145.2, 165.6, -477.7); relaxed (-149.1, 164.7, -475.9); force (-0.550, -0.642, 1.635); work (3)
H28: at (-406.3, 9.7, -178.4); relaxed (-410.8, 9.7, -176.7); force (-2.804, -0.931, 0.738); work (7)
H29: at (-219.6, -3.7, -13.5); relaxed (-222.1, -0.8, -15.9); force (0.386, 0.901, -0.982); work (2)
H30: at (134.6, -121.4, -85.9); relaxed (136.6, -125.7, -88.4); force (0.656, -0.551, -0.720); work (3)
H31: at (-11.6, -136.6, 2.4); relaxed (-17.2, -134.1, -3.0); force (-1.814, -0.871, -0.089); work (4)

Sum of the work: 228 zJ. Energy above the relaxed shape: 227 zJ

# C(/Oc1ccccc1)=C(\c1ccccc1)C1CC1

C1: at (-28.4, -51.0, 23.9); relaxed (-28.4, -51.0, 23.9); force (-0.153, 0.019, -0.092); work (0)
O2: at (-22.9, -57.1, 160.3); relaxed (-22.9, -57.1, 160.3); force (-0.134, -0.543, 1.594); work (0)
C3: at (-134.2, -16.7, 229.6); relaxed (-134.2, -16.7, 229.6); force (-0.510, 5.795, -10.158); work (0)
C4: at (-223.5, 77.9, 180.5); relaxed (-223.5, 77.9, 180.5); force (-0.088, 1.202, -2.007); work (0)
C5: at (-332.8, 114.9, 258.6); relaxed (-332.8, 114.9, 258.6); force (-0.170, 0.166, -0.097); work (0)
C6: at (-351.8, 59.6, 384.4); relaxed (-351.8, 59.6, 384.4); force (-2.261, 1.116, 0.990); work (0)
C7: at (-260.5, -33.7, 432.9); relaxed (-260.5, -33.7, 432.9); force (-10.786, 4.755, 5.942); work (0)
C8: at (-173.3, -50.6, 345.2); relaxed (-151.8, -72.4, 355.8); force (17.567, -16.532, 6.382); work (403)
C9: at (83.2, -38.6, -49.2); relaxed (83.2, -38.6, -49.2); force (-0.055, 0.002, 0.103); work (0)
C10: at (75.3, -43.7, -196.7); relaxed (75.3, -43.7, -196.7); force (0.050, -0.010, -0.024); work (0)
C11: at (-35.7, 4.7, -266.8); relaxed (-35.7, 4.7, -266.8); force (-0.017, -0.002, 0.015); work (0)
C12: at (-41.7, -3.3, -405.4); relaxed (-41.7, -3.3, -405.4); force (0.018, -0.003, -0.004); work (0)
C13: at (63.9, -58.5, -477.1); relaxed (63.9, -58.5, -477.1); force (0.023, -0.012, 0.030); work (0)
C14: at (175.8, -105.1, -408.9); relaxed (175.8, -105.1, -408.9); force (-0.044, 0.033, 0.002); work (0)
C15: at (181.6, -97.2, -270.3); relaxed (181.6, -97.2, -270.3); force (-0.047, 0.002, 0.026); work (0)
C16: at (216.3, -27.1, 16.7); relaxed (216.3, -27.1, 16.7); force (-0.003, 0.023, -0.034); work (0)
C17: at (309.9, 82.9, -25.4); relaxed (309.9, 82.9, -25.4); force (0.066, -0.010, 0.019); work (0)
C18: at (243.0, 88.4, 109.0); relaxed (243.0, 88.4, 109.0); force (-0.013, 0.013, 0.006); work (0)
H19: at (-126.7, -64.6, -19.2); relaxed (-126.7, -64.6, -19.2); force (-0.019, -0.012, -0.018); work (0)
H20: at (-207.3, 123.4, 83.8); relaxed (-207.3, 123.4, 83.8); force (-0.224, 0.230, -0.111); work (0)
H21: at (-402.4, 188.2, 220.5); relaxed (-402.4, 188.2, 220.5); force (0.016, -0.015, 0.029); work (0)
H22: at (-436.6, 88.9, 444.6); relaxed (-436.6, 88.9, 444.6); force (-0.207, 0.222, -0.118); work (0)
H23: at (-274.1, -77.0, 530.9); relaxed (-274.1, -77.0, 530.9); force (0.702, -0.298, -0.392); work (0)
H24: at (-80.3, -145.1, 391.3); relaxed (-80.3, -145.1, 391.3); force (-3.678, 3.884, -2.068); work (0)
H25: at (-117.0, 51.1, -212.7); relaxed (-117.0, 51.1, -212.7); force (-0.002, 0.001, -0.002); work (0)
H26: at (-128.2, 35.2, -457.4); relaxed (-128.2, 35.2, -457.4); force (-0.007, 0.001, -0.002); work (0)
H27: at (59.7, -64.0, -584.9); relaxed (59.7, -64.0, -584.9); force (-0.007, 0.000, -0.008); work (0)
H28: at (258.9, -147.4, -463.5); relaxed (258.9, -147.4, -463.5); force (0.015, -0.012, -0.019); work (0)
H29: at (269.2, -133.2, -218.1); relaxed (269.2, -133.2, -218.1); force (0.012, -0.004, 0.005); work (0)
H30: at (262.7, -120.8, 44.6); relaxed (262.7, -120.8, 44.6); force (0.003, -0.022, 0.015); work (0)
H31: at (274.5, 150.5, -101.8); relaxed (274.5, 150.5, -101.8); force (-0.012, 0.013, -0.015); work (0)
H32: at (415.6, 61.0, -29.1); relaxed (415.6, 61.0, -29.1); force (-0.040, 0.008, 0.000); work (0)
H33: at (302.8, 70.0, 196.9); relaxed (302.8, 70.0, 196.9); force (-0.002, -0.010, 0.006); work (0)
H34: at (163.0, 159.6, 122.3); relaxed (163.0, 159.6, 122.3); force (0.006, -0.006, 0.003); work (0)

Sum of the work: 403 zJ. Energy above the relaxed shape: 469 zJ

# O=C(CC1CCC1)C[C@@H](O)[C@@H]1CO1

O1: at (116.6, 1.9, -27.0); relaxed (127.3, -10.9, -5.1); force (8.073, 1.430, -0.380); work (30)
C2: at (1.7, -14.6, -15.3); relaxed (7.0, -20.9, -21.3); force (-2.223, -4.594, -2.776); work (17)
C3: at (-76.3, 82.9, 53.1); relaxed (-89.4, 77.7, 39.9); force (-18.192, -20.564, -5.934); work (212)
C4: at (-46.7, 199.6, 81.2); relaxed (-23.5, 204.6, 88.3); force (18.102, 23.434, 11.692); work (310)
C5: at (33.0, 313.2, -18.1); relaxed (34.4, 302.2, -16.4); force (12.746, -2.503, 23.968); work (43)
C6: at (-1.8, 424.6, 72.6); relaxed (-14.9, 418.7, 72.4); force (-12.394, 0.270, -6.585); work (81)
C7: at (-116.3, 327.3, 145.5); relaxed (-113.2, 319.7, 138.8); force (0.055, -1.814, -6.150); work (28)
C8: at (-63.5, -132.4, -101.0); relaxed (-53.1, -132.0, -104.2); force (5.811, -0.555, 1.000); work (29)
C9: at (26.2, -261.0, -129.7); relaxed (40.8, -249.6, -129.1); force (2.640, 3.801, 5.790); work (43)
O10: at (162.4, -216.8, -167.2); relaxed (158.4, -210.7, -196.9); force (0.181, -0.183, -2.557); work (37)
C11: at (61.5, -328.2, 3.2); relaxed (73.4, -321.1, -0.4); force (0.765, 0.084, 1.187); work (3)
C12: at (76.9, -474.8, 1.6); relaxed (75.9, -466.7, 5.1); force (-0.144, 0.627, 5.996); work (13)
O13: at (-43.8, -400.4, 65.9); relaxed (-36.2, -393.4, 56.8); force (0.931, -1.527, -2.553); work (10)
H14: at (-143.5, 8.4, 133.9); relaxed (-139.8, 25.2, 121.9); force (2.400, 3.622, -2.799); work (52)
H15: at (-158.3, 99.0, -37.3); relaxed (-167.5, 99.8, -33.6); force (0.875, -1.456, 2.407); work (0)
H16: at (58.5, 180.4, 161.5); relaxed (53.1, 181.0, 162.2); force (-3.818, 1.127, -2.410); work (10)
H17: at (133.7, 280.7, -50.6); relaxed (140.4, 295.2, -38.9); force (0.494, 0.882, 2.167); work (21)
H18: at (-2.0, 298.3, -92.6); relaxed (-22.5, 297.1, -109.4); force (-14.630, -2.341, -26.157); work (371)
H19: at (-53.4, 521.3, 13.6); relaxed (-56.4, 506.3, 23.3); force (2.326, -3.905, 2.638); work (39)
H20: at (59.1, 457.6, 141.0); relaxed (62.4, 450.2, 142.2); force (5.835, 2.359, 5.391); work (4)
H21: at (-217.9, 313.4, 97.6); relaxed (-209.2, 319.4, 87.0); force (1.162, 2.315, 0.620); work (9)
H22: at (-126.0, 334.7, 249.0); relaxed (-130.7, 328.0, 245.9); force (-0.116, -0.150, 2.716); work (-3)
H23: at (-75.4, -87.3, -193.9); relaxed (-82.4, -88.0, -200.0); force (-1.434, 1.263, -2.625); work (13)
H24: at (-146.0, -171.6, -58.1); relaxed (-144.8, -167.0, -56.3); force (-5.224, -1.119, 1.836); work (-4)
H25: at (-33.2, -345.7, -177.1); relaxed (-10.4, -320.8, -194.0); force (1.935, 2.494, -1.583); work (66)
H26: at (196.5, -124.1, -138.2); relaxed (196.8, -139.4, -144.5); force (-3.636, -3.602, -0.281); work (28)
H27: at (126.1, -266.9, 74.2); relaxed (133.0, -265.5, 71.3); force (-1.385, -1.287, -1.727); work (-3)
H28: at (121.8, -522.2, 91.1); relaxed (135.8, -516.6, 80.1); force (0.555, 1.118, -1.125); work (13)
H29: at (75.7, -550.9, -73.7); relaxed (55.6, -522.7, -85.2); force (-1.688, 0.777, -1.768); work (38)

Sum of the work: 1506 zJ. Energy above the relaxed shape: 1503 zJ